# Conformers (computed, gas phase, atoms numbered as in the SMILES, hydrogens last, ±0.1 kcal/mol)

## N#Cc1nc(C(=O)OCN)sc1C(=O)CCO

| conformer | shape | energy above the lowest (kcal/mol) |
| --- | --- | --- |
| 1 | N4-C5-C6-O7 179°; C5-C6-O8-C9 180°; C6-O8-C9-N10 178°; O8-C9-N10-H20 62°; S11-C12-C13-O14 0°; hydrogen bond O17-H···O14 2.22 Å | 0.00 |
| 2 | N4-C5-C6-O7 180°; C5-C6-O8-C9 179°; C6-O8-C9-N10 180°; O8-C9-N10-H20 -62°; S11-C12-C13-O14 -3° | 1.47 |
| 3 | N4-C5-C6-O7 -179°; C5-C6-O8-C9 180°; C6-O8-C9-N10 -178°; O8-C9-N10-H20 -62°; S11-C12-C13-O14 16° | 2.73 |
| 4 | N4-C5-C6-O7 -179°; C5-C6-O8-C9 180°; C6-O8-C9-N10 -179°; O8-C9-N10-H20 -62°; S11-C12-C13-O14 -178° | 4.32 |

## N#Cc1nc(C(F)F)c(F)[nH]1

| conformer | shape | energy above the lowest (kcal/mol) |
| --- | --- | --- |
| 1 | N4-C5-C6-F7 -121° | 0.00 |
| 2 | N4-C5-C6-F7 58° | 1.27 |

## N#Cc1nc(C(F)F)nn1C(N)=O

| conformer | shape | energy above the lowest (kcal/mol) |
| --- | --- | --- |
| 1 | N4-C5-C6-F7 121°; N9-N10-C11-N12 0°; N10-C11-N12-H15 -180° | 0.00 |
| 2 | N4-C5-C6-F7 59°; N9-N10-C11-N12 -180°; N10-C11-N12-H15 -180° | 5.61 |

## N#Cc1nc(C(F)F)nn1[C@@H](O)Br

| conformer | shape | energy above the lowest (kcal/mol) |
| --- | --- | --- |
| 1 | N4-C5-C6-F7 -115°; N9-N10-C11-O12 -40°; N10-C11-O12-H16 49° | 0.00 |
| 2 | N4-C5-C6-F7 60°; N9-N10-C11-O12 136°; N10-C11-O12-H16 162° | 2.11 |
| 3 | N4-C5-C6-F7 -129°; N9-N10-C11-O12 131°; N10-C11-O12-H16 -80° | 4.60 |

## N#Cc1nc(C(N)=O)c(C#N)nc1NCC(N)=O

| conformer | shape | energy above the lowest (kcal/mol) |
| --- | --- | --- |
| 1 | N4-C5-C6-N7 -1°; C5-C6-N7-H19 179°; N12-C13-N14-C15 1°; C13-N14-C15-C16 176°; N14-C15-C16-N17 -179° | 0.00 |
| 2 | N4-C5-C6-N7 0°; C5-C6-N7-H19 0°; N12-C13-N14-C15 15°; C13-N14-C15-C16 62°; N14-C15-C16-N17 -158° | 0.88 |

## N#Cc1nc([C@@H](O)[C@H]2CN[C@H](NO)NC2)sc1F

| conformer | shape | energy above the lowest (kcal/mol) |
| --- | --- | --- |
| 1 | N4-C5-C6-O7 -176°; C5-C6-O7-H20 109°; C5-C6-C8-C9 172°; N10-C11-N12-O13 170°; C11-N12-O13-H27 134°; hydrogen bond O7-H···N14 1.91 Å | 0.00 |
| 2 | N4-C5-C6-O7 3°; C5-C6-O7-H20 -8°; C5-C6-C8-C9 178°; N10-C11-N12-O13 159°; C11-N12-O13-H27 99°; C6 on C8 equatorial; N12 on C11 equatorial; hydrogen bond O7-H···N4 2.07 Å | 1.65 |
| 3 | N4-C5-C6-O7 6°; C5-C6-O7-H20 -11°; C5-C6-C8-C9 177°; N10-C11-N12-O13 -67°; C11-N12-O13-H27 126°; C6 on C8 equatorial; N12 on C11 equatorial; hydrogen bond O7-H···N4 2.08 Å | 1.95 |
| 4 | N4-C5-C6-O7 162°; C5-C6-O7-H20 -75°; C5-C6-C8-C9 -58°; N10-C11-N12-O13 160°; C11-N12-O13-H27 96°; C6 on C8 equatorial; N12 on C11 equatorial | 2.22 |
| 5 | N4-C5-C6-O7 169°; C5-C6-O7-H20 -82°; C5-C6-C8-C9 174°; N10-C11-N12-O13 -178°; C11-N12-O13-H27 -123°; C6 on C8 equatorial; N12 on C11 equatorial | 2.52 |